Computed forces (±0.009 eV/Å), one bond to hydrogen stretched or pressed. Atoms in the order of the SMILES, hydrogens last

molecule,bond,relaxed length (Å),length (Å),"force on H, away from its neighbour (eV/Å)",energy above the relaxed shape (eV)
CP(C)C/C([SiH3])=N\O,C4–H15,1.090,1.002,3.715,0.148
C#Cc1cccnc1C1CCC1,C5–H15,1.079,1.187,-2.798,0.166